Computed reaction enthalpies from bond strengths (isolated molecules, 298.15 K, bond dissociation enthalpies in kJ/mol, from a machine-learned potential, ±2 kJ/mol)

NCC(N)CC(=O)O + N → NCC(N)CN + O=CO: ΔH 77 kJ/mol
  broken: C-C in NCC(N)CC(=O)O 400, N-H in N 449
  formed: C-N in NCC(N)CN 360, C-H in O=CO 412